# Bond dissociation enthalpies, computed (isolated molecules, 298.15 K, ±2 kJ/mol)

## O=[N+]([O-])c1cc2cccc(Br)c2[nH]1

bond,radicals formed,bond dissociation enthalpy (kJ/mol)
C-H,O=[N+]([O-])c1[c]c2cccc(Br)c2[nH]1 + [H] (hydrogen atom),511
C-H,O=[N+]([O-])c1cc2cc[c]c(Br)c2[nH]1 + [H] (hydrogen atom),479
C-H,O=[N+]([O-])c1cc2[c]ccc(Br)c2[nH]1 + [H] (hydrogen atom),478
C-H,O=[N+]([O-])c1cc2c[c]cc(Br)c2[nH]1 + [H] (hydrogen atom),475
N-H,O=[N+]([O-])C1=Cc2cccc(Br)c2[N]1 + [H] (hydrogen atom),406
C-Br,O=[N+]([O-])c1cc2ccc[c]c2[nH]1 + [Br] (bromine atom),351
C-N,O=[N+][O-] + Brc1cccc2c[c][nH]c12,329

## O=[N+]([O-])c1cc2cccc(CO)c2[nH]1

bond,radicals formed,bond dissociation enthalpy (kJ/mol)
C-H,O=[N+]([O-])c1[c]c2cccc(CO)c2[nH]1 + [H] (hydrogen atom),510
C-H,O=[N+]([O-])c1cc2[c]ccc(CO)c2[nH]1 + [H] (hydrogen atom),476
C-H,O=[N+]([O-])c1cc2c[c]cc(CO)c2[nH]1 + [H] (hydrogen atom),474
C-H,O=[N+]([O-])c1cc2cc[c]c(CO)c2[nH]1 + [H] (hydrogen atom),474
O-H,[O]Cc1cccc2cc([N+](=O)[O-])[nH]c12 + [H] (hydrogen atom),442
C-C,O=[N+]([O-])c1cc2ccc[c]c2[nH]1 + [CH2]O,432
N-H,O=[N+]([O-])C1=Cc2cccc(CO)c2[N]1 + [H] (hydrogen atom),404
C-H,O=[N+]([O-])c1cc2cccc([CH]O)c2[nH]1 + [H] (hydrogen atom),345
C-O,[CH2]c1cccc2cc([N+](=O)[O-])[nH]c12 + [OH] (hydroxyl radical),345
C-N,O=[N+][O-] + OCc1cccc2c[c][nH]c12,330